# Conformers, computed (gas phase, atoms numbered as in the SMILES, hydrogens last, ±0.4 kJ/mol)

## CC(C)[C@H]1C[C@H](N)C(=O)O1

conformer,shape,energy above the lowest (kJ/mol)
1,C1-C2-C4-C5 -168°; C5-C6-N7-H22 -59°,0.0
2,C1-C2-C4-C5 -176°; C5-C6-N7-H22 -168°,0.1
3,C1-C2-C4-C5 -53°; C5-C6-N7-H22 -176°,0.8
4,C1-C2-C4-C5 180°; C5-C6-N7-H22 86°,2.0
5,C1-C2-C4-C5 -60°; C5-C6-N7-H22 74°,3.2

## CC(C)[C@H]1C[C@@H](N)C(=O)O1

conformer,shape,energy above the lowest (kJ/mol)
1,C1-C2-C4-C5 61°; C5-C6-N7-H22 176°,0.0
2,C1-C2-C4-C5 -60°; C5-C6-N7-H22 176°,2.9
3,C1-C2-C4-C5 -61°; C5-C6-N7-H22 176°,3.7
4,C1-C2-C4-C5 175°; C5-C6-N7-H22 -91°,4.5
5,C1-C2-C4-C5 61°; C5-C6-N7-H22 -46°,12.4

## C1CO[C@H]2CCNCO[C@@H]2C1

conformer,shape,energy above the lowest (kJ/mol)
1,C5 on C4 equatorial; O9 on C10 equatorial,0.0
2,differs in other angles,2.0
3,differs in other angles,14.4
4,differs in other angles,16.7

## C=Cc1c(N)nn(/C=C\c2cn[nH]n2)c1SCF

conformer,shape,energy above the lowest (kJ/mol)
1,C1-C2-C3-C4 19°; C3-C4-N5-H22 164°; N6-N7-C8-C9 -7°; C8-C9-C10-C11 -13°; N7-C15-S16-C17 -88°,0.0
2,C1-C2-C3-C4 -15°; C3-C4-N5-H22 -165°; N6-N7-C8-C9 13°; C8-C9-C10-C11 9°; N7-C15-S16-C17 -89°,1.2
3,C1-C2-C3-C4 -159°; C3-C4-N5-H22 168°; N6-N7-C8-C9 -8°; C8-C9-C10-C11 -14°; N7-C15-S16-C17 -87°,8.1
4,C1-C2-C3-C4 152°; C3-C4-N5-H22 -39°; N6-N7-C8-C9 21°; C8-C9-C10-C11 11°; N7-C15-S16-C17 72°,9.5

## O=C(Nc1csnn1)[C@H]1C[C@H](F)[C@H]2CCS[C@H]2C1

conformer,shape,energy above the lowest (kJ/mol)
1,O1-C2-N3-C4 -3°; C2-N3-C4-C5 5°; O1-C2-C9-C10 -29°,0.0
2,O1-C2-N3-C4 1°; C2-N3-C4-C5 -2°; O1-C2-C9-C10 -73°,0.4
3,O1-C2-N3-C4 1°; C2-N3-C4-C5 2°; O1-C2-C9-C10 113°,0.6
4,O1-C2-N3-C4 -177°; C2-N3-C4-C5 -14°; O1-C2-C9-C10 -96°; C2 on C9 equatorial; F12 on C11 axial; C14 on C13 axial; S16 on C17 equatorial,3.6
5,O1-C2-N3-C4 -3°; C2-N3-C4-C5 1°; O1-C2-C9-C10 -42°,3.7

## O=C(Nc1csnn1)[C@H]1C[C@H](F)[C@H]2CCS[C@@H]2C1

conformer,shape,energy above the lowest (kJ/mol)
1,O1-C2-N3-C4 1°; C2-N3-C4-C5 1°; O1-C2-C9-C10 -72°,0.0
2,O1-C2-N3-C4 174°; C2-N3-C4-C5 -178°; O1-C2-C9-C10 -20°; C2 on C9 axial; F12 on C11 equatorial; C14 on C13 equatorial; S16 on C17 equatorial,6.6
3,O1-C2-N3-C4 0°; C2-N3-C4-C5 1°; O1-C2-C9-C10 166°,8.2
4,O1-C2-N3-C4 1°; C2-N3-C4-C5 -2°; O1-C2-C9-C10 121°,9.6